Computed bond dissociation enthalpies of COc1ccc(-c2ccccc2)o1 (gas phase, 298.15 K, ±0.02 eV)

| bond | radicals formed | bond dissociation enthalpy (eV) |
| --- | --- | --- |
| C-O | [CH3] + [O]c1ccc(-c2ccccc2)o1 | 1.791 |
| C-O | C[O] + [c]1ccc(-c2ccccc2)o1 | 4.739 |
| C-C | COc1cc[c]o1 + [c]1ccccc1 | 5.582 |
| C-H | [CH2]Oc1ccc(-c2ccccc2)o1 + [H] | 4.293 |
| C-H | COc1[c]cc(-c2ccccc2)o1 + [H] | 5.241 |
| C-H | COc1c[c]c(-c2ccccc2)o1 + [H] | 5.173 |
| C-H | COc1ccc(-c2[c]cccc2)o1 + [H] | 4.886 |
| C-H | COc1ccc(-c2c[c]ccc2)o1 + [H] | 4.883 |
| C-H | COc1ccc(-c2cc[c]cc2)o1 + [H] | 4.903 |